## Bond dissociation enthalpies of C=C(COC=CCC(=O)O)c1ccc(Cl)cc1, computed (gas phase, 298.15 K, ±0.6 kcal/mol)

bond: radicals formed | bond dissociation enthalpy (kcal/mol)
C-O: [CH2]C(=C)c1ccc(Cl)cc1 + [O]C=CCC(=O)O | 48.8
C-C: [CH2]C=COCC(=C)c1ccc(Cl)cc1 + O=[C]O | 78.0
C-H: C=C(COC=C[CH]C(=O)O)c1ccc(Cl)cc1 + [H] | 80.7
C-H: C=C([CH]OC=CCC(=O)O)c1ccc(Cl)cc1 + [H] | 83.2
C-C: C=[C]c1ccc(Cl)cc1 + [CH2]OC=CCC(=O)O | 91.1
C-Cl: C=C(COC=CCC(=O)O)c1cc[c]cc1 + [Cl] | 97.3
C-C: [CH]=COCC(=C)c1ccc(Cl)cc1 + [CH2]C(=O)O | 98.3
C-O: C=C(C[O])c1ccc(Cl)cc1 + [CH]=CCC(=O)O | 102.2
C-H: C=C(CO[C]=CCC(=O)O)c1ccc(Cl)cc1 + [H] | 107.1
O-H: C=C(COC=CCC([O])=O)c1ccc(Cl)cc1 + [H] | 109.2
C-O: C=C(COC=CC[C]=O)c1ccc(Cl)cc1 + [OH] | 109.2
C-H: C=C(COC=[C]CC(=O)O)c1ccc(Cl)cc1 + [H] | 110.7
C-H: C=C(COC=CCC(=O)O)c1[c]cc(Cl)cc1 + [H] | 111.9
C-H: [CH]=C(COC=CCC(=O)O)c1ccc(Cl)cc1 + [H] | 112.2
C-H: C=C(COC=CCC(=O)O)c1c[c]c(Cl)cc1 + [H] | 114.3
C-C: C=[C]COC=CCC(=O)O + Clc1cc[c]cc1 | 115.4